**Conformers, computed (gas phase, atoms numbered as in the SMILES, hydrogens last, from a machine-learned potential, ±0.4 kJ/mol)**

COC(=O)[C@@H]1CC[C@@H](C(=O)N[C@H]2CCOc3cncnc32)CC1:

conformer	shape	energy above the lowest (kJ/mol)
1	C1-O2-C3-O4 0°; O2-C3-C5-C6 -49°; C7-C8-C9-O10 0°; C8-C9-N11-C12 170°; C9-N11-C12-C13 77°; C3 on C5 axial; C9 on C8 axial	0.0
2	C1-O2-C3-O4 -1°; O2-C3-C5-C6 -87°; C7-C8-C9-O10 66°; C8-C9-N11-C12 170°; C9-N11-C12-C13 76°; C3 on C5 equatorial; C9 on C8 equatorial	0.7
3	C1-O2-C3-O4 1°; O2-C3-C5-C6 -157°; C7-C8-C9-O10 61°; C8-C9-N11-C12 169°; C9-N11-C12-C13 75°; C3 on C5 equatorial; C9 on C8 equatorial	0.8
4	C1-O2-C3-O4 1°; O2-C3-C5-C6 -146°; C7-C8-C9-O10 78°; C8-C9-N11-C12 167°; C9-N11-C12-C13 78°; C3 on C5 equatorial; C9 on C8 equatorial	1.0
5	C1-O2-C3-O4 1°; O2-C3-C5-C6 -160°; C7-C8-C9-O10 -113°; C8-C9-N11-C12 171°; C9-N11-C12-C13 76°; C3 on C5 equatorial; C9 on C8 equatorial	6.9

COC(=O)[C@@H]1CC[C@H](C(=O)Oc2ccc[nH]2)CC1:

conformer	shape	energy above the lowest (kJ/mol)
1	C1-O2-C3-O4 0°; O2-C3-C5-C6 172°; C7-C8-C9-O10 -104°; C8-C9-O11-C12 -177°; C9-O11-C12-C13 178°; C3 on C5 axial; C9 on C8 equatorial; hydrogen bond N16-H···O10 2.03 Å	0.0
2	C1-O2-C3-O4 -1°; O2-C3-C5-C6 -77°; C7-C8-C9-O10 -142°; C8-C9-O11-C12 179°; C9-O11-C12-C13 180°; C3 on C5 equatorial; C9 on C8 axial; hydrogen bond N16-H···O10 2.04 Å	2.2
3	C1-O2-C3-O4 -1°; O2-C3-C5-C6 46°; C7-C8-C9-O10 -135°; C8-C9-O11-C12 179°; C9-O11-C12-C13 -179°; C3 on C5 equatorial; C9 on C8 axial; hydrogen bond N16-H···O10 2.03 Å	3.8
4	C1-O2-C3-O4 -1°; O2-C3-C5-C6 -60°; C7-C8-C9-O10 -62°; C8-C9-O11-C12 -180°; C9-O11-C12-C13 0°; C3 on C5 equatorial; C9 on C8 axial	15.2

COC(=O)[C@@H]1CC[C@@H](C(=O)Oc2ccc[nH]2)CC1:

conformer	shape	energy above the lowest (kJ/mol)
1	C1-O2-C3-O4 1°; O2-C3-C5-C6 -160°; C7-C8-C9-O10 28°; C8-C9-O11-C12 -177°; C9-O11-C12-C13 180°; C3 on C5 equatorial; C9 on C8 equatorial; hydrogen bond N16-H···O10 2.03 Å	0.0
2	C1-O2-C3-O4 -1°; O2-C3-C5-C6 49°; C7-C8-C9-O10 24°; C8-C9-O11-C12 -177°; C9-O11-C12-C13 180°; C3 on C5 equatorial; C9 on C8 equatorial; hydrogen bond N16-H···O10 2.03 Å	3.1
3	C1-O2-C3-O4 1°; O2-C3-C5-C6 -163°; C7-C8-C9-O10 100°; C8-C9-O11-C12 175°; C9-O11-C12-C13 -5°; C3 on C5 equatorial; C9 on C8 equatorial	7.3
4	C1-O2-C3-O4 -1°; O2-C3-C5-C6 -82°; C7-C8-C9-O10 105°; C8-C9-O11-C12 177°; C9-O11-C12-C13 0°; C3 on C5 equatorial; C9 on C8 equatorial	7.7
5	C1-O2-C3-O4 1°; O2-C3-C5-C6 -157°; C7-C8-C9-O10 -109°; C8-C9-O11-C12 -179°; C9-O11-C12-C13 5°; C3 on C5 equatorial; C9 on C8 equatorial	11.0